**Computed bonds broken and formed (gas phase, 298.15 K, bond dissociation enthalpies in kcal/mol, from a machine-learned potential, ±0.5 kcal/mol)**

C=Cc1cscc1Cl + OO -> O + C=C(O)c1cscc1Cl; broken H-C in C=Cc1cscc1Cl 104.1, O-O in OO 50.1; formed H-O in O 118.6, C-O in C=C(O)c1cscc1Cl 103.1; ΔH 154.2 - 221.7 = -67.5 kcal/mol